Computed electron affinities of radicals (isolated molecules, 298.15 K, from a machine-learned potential, ±0.5 kcal/mol)

| radical | anion | electron affinity (kcal/mol) |
| --- | --- | --- |
| FC[N]c1ccccc1 | FC[N-]c1ccccc1 | 48.1 |